**Conformers (computed, isolated molecules, atoms numbered as in the SMILES, hydrogens last, machine-learned potential, ±0.4 kJ/mol)**

N#CCC/C(O)=C/c1ccc(F)cc1

conformer  shape                                                                      ΔE (kJ/mol)
1          C2-C3-C4-C5 -64°; C3-C4-C5-O6 -67°; C4-C5-O6-H19 171°; C5-C7-C8-C9 134°    0.0
2          C2-C3-C4-C5 179°; C3-C4-C5-O6 -60°; C4-C5-O6-H19 -174°; C5-C7-C8-C9 -134°  2.0
3          C2-C3-C4-C5 -69°; C3-C4-C5-O6 -179°; C4-C5-O6-H19 -172°; C5-C7-C8-C9 46°   5.3
4          C2-C3-C4-C5 -179°; C3-C4-C5-O6 179°; C4-C5-O6-H19 173°; C5-C7-C8-C9 135°   6.4

N#CCC/C(O)=C\c1ccc(F)cc1

conformer  shape                                                                       ΔE (kJ/mol)
1          C2-C3-C4-C5 64°; C3-C4-C5-O6 58°; C4-C5-O6-H19 -177°; C5-C7-C8-C9 -127°     0.0
2          C2-C3-C4-C5 -179°; C3-C4-C5-O6 68°; C4-C5-O6-H19 -179°; C5-C7-C8-C9 -137°   4.0
3          C2-C3-C4-C5 -180°; C3-C4-C5-O6 -52°; C4-C5-O6-H19 -178°; C5-C7-C8-C9 -135°  4.8
4          C2-C3-C4-C5 -57°; C3-C4-C5-O6 113°; C4-C5-O6-H19 -176°; C5-C7-C8-C9 127°    11.4
5          C2-C3-C4-C5 -71°; C3-C4-C5-O6 62°; C4-C5-O6-H19 -5°; C5-C7-C8-C9 132°       11.5

C(=C/[C@@]12CCO[C@H]1CCN2)/c1cccc2c1CNCC2

conformer  shape                                 ΔE (kJ/mol)
1          C1-C2-C3-C4 108°; C2-C1-C11-C12 -56°  0.0
2          C1-C2-C3-C4 120°; C2-C1-C11-C12 114°  2.9
3          C1-C2-C3-C4 123°; C2-C1-C11-C12 113°  5.7